Distorted molecules: computed positions (Å) and forces (eV/Å, ±0.009); atoms in the order of the SMILES, hydrogens last

## COCc1ccc(-c2ccc(N)cc2)cc1

Energy above the relaxed shape: 2.83 eV

atom x y z Fx Fy Fz
C1 0.47 1.47 4.67 -0.01 0.01 -0.02
O2 1.79 1.66 4.19 0.01 -0.05 -0.03
C3 1.81 2.36 2.97 -0.09 0.21 0.01
C4 1.23 1.57 1.82 0.39 1.17 1.09
C5 1.64 0.26 1.61 2.02 4.90 5.27
C6 1.01 -0.18 0.60 4.04 -14.13 -2.80
C7 0.18 0.08 -0.32 -4.35 3.93 -3.37
C8 -0.38 -0.71 -1.44 0.33 -0.42 0.24
C9 -0.64 -0.12 -2.68 0.05 0.10 0.07
C10 -1.16 -0.86 -3.74 0.00 0.00 0.00
C11 -1.42 -2.22 -3.59 0.01 0.00 -0.01
N12 -1.88 -2.98 -4.67 -0.01 -0.01 0.06
C13 -1.16 -2.82 -2.35 -0.02 0.01 -0.01
C14 -0.65 -2.07 -1.30 0.02 0.00 0.07
C15 -0.22 1.40 -0.10 -1.07 1.02 -0.78
C16 0.30 2.13 0.96 -0.03 0.19 0.04
H17 -0.12 0.87 3.97 0.00 0.00 0.01
H18 -0.03 2.44 4.81 0.00 0.00 0.00
H19 0.54 0.96 5.62 0.00 -0.01 0.00
H20 2.86 2.58 2.78 0.01 0.00 -0.02
H21 1.28 3.32 3.06 0.02 0.04 0.03
H22 2.36 -0.19 2.27 -0.19 -0.34 -0.41
H23 1.46 -1.49 0.39 -1.13 3.17 0.52
H24 -0.42 0.93 -2.83 0.00 0.00 -0.01
H25 -1.34 -0.38 -4.69 0.01 0.00 0.02
H26 -2.38 -2.46 -5.36 -0.01 0.01 -0.01
H27 -2.38 -3.81 -4.40 0.02 0.02 -0.01
H28 -1.37 -3.87 -2.22 0.00 0.01 0.01
H29 -0.48 -2.55 -0.35 0.05 0.02 -0.01
H30 -0.97 1.84 -0.75 -0.06 0.20 0.04
H31 -0.04 3.15 1.12 0.01 -0.04 -0.01

## NC(=O)[C@@H]1CC[C@@H](B(O)O)CC1

Energy above the relaxed shape: 1.95 eV

atom x y z Fx Fy Fz
N1 -1.52 -1.78 -3.08 2.90 -1.77 -3.38
C2 -0.35 -1.40 -2.44 -0.16 -1.53 -1.27
O3 0.73 -1.72 -2.87 0.47 0.07 -0.48
C4 -0.46 -0.66 -1.17 -4.12 -2.35 1.78
C5 0.15 0.62 -1.19 1.85 2.53 -4.98
C6 0.05 1.37 0.05 1.29 2.61 1.49
C7 0.69 0.58 1.18 0.35 1.69 2.17
B8 0.70 1.50 2.56 -6.52 -6.20 -0.64
O9 1.36 2.53 2.76 4.39 4.73 0.60
O10 -0.39 1.19 3.51 2.18 -0.02 -2.29
C11 0.06 -0.77 1.29 -0.46 1.25 -0.81
C12 0.15 -1.50 -0.02 -3.34 -0.58 0.31
H13 -2.36 -1.64 -2.65 -2.61 0.44 1.20
H14 -1.51 -2.42 -3.99 0.26 2.08 3.05
H15 -1.61 -0.53 -0.98 1.72 -0.24 0.09
H16 -0.26 1.20 -2.09 0.16 -0.39 1.20
H17 1.19 0.40 -1.63 -0.78 0.70 1.37
H18 -0.93 1.78 0.31 -0.48 -0.88 -0.13
H19 0.58 2.36 -0.02 0.05 -0.81 -0.31
H20 1.74 0.50 0.96 0.77 -0.34 -0.53
H21 2.14 2.63 2.19 -0.63 0.15 0.36
H22 -0.34 1.83 4.21 -0.09 0.56 0.77
H23 -0.96 -0.57 1.57 -0.87 -0.20 0.10
H24 0.47 -1.31 2.07 0.84 -1.19 1.34
H25 1.14 -1.71 -0.22 2.35 -0.60 -0.73
H26 -0.42 -2.44 0.08 0.48 0.26 -0.27

## CO[C@H]1O[C@H]1C(N)=O

Energy above the relaxed shape: 7.39 eV

atom x y z Fx Fy Fz
C1 -0.82 -0.42 2.13 2.36 3.20 1.66
O2 -0.01 0.49 1.19 -2.50 -5.09 -1.17
C3 0.63 -0.65 0.51 7.25 6.36 2.26
O4 0.48 -1.51 -0.42 -1.83 -0.64 -3.95
C5 1.22 -0.18 -0.95 -3.33 -2.82 4.25
C6 0.67 0.83 -1.79 -10.85 -9.34 3.02
N7 -0.62 0.87 -2.14 -2.12 -14.31 3.40
O8 1.08 1.82 -1.96 11.69 15.18 -2.68
H9 -1.48 0.33 2.50 -0.64 -0.07 0.79
H10 -0.02 -0.69 2.94 -2.00 -0.25 -1.47
H11 -1.41 -1.19 1.65 0.34 -0.53 -0.32
H12 1.42 -0.94 1.33 -1.32 0.00 -1.67
H13 2.16 -0.16 -1.25 4.64 -1.70 -0.13
H14 -1.35 -0.06 -1.52 2.94 3.12 -2.60
H15 -1.26 1.46 -2.27 -4.64 6.89 -1.41

## CC(=O)N/C=C(/C)CF

Energy above the relaxed shape: 10.11 eV

atom x y z Fx Fy Fz
C1 -2.59 2.08 -1.25 1.93 -6.66 -12.87
C2 -1.62 0.47 -1.49 -3.42 2.70 1.62
O3 -1.93 -0.46 -2.17 -0.13 -0.56 -1.59
N4 -0.81 0.41 -0.47 2.17 5.03 5.50
C5 0.09 -0.62 -0.15 -13.20 -1.04 -12.56
C6 1.09 -0.61 0.46 10.98 -6.15 7.83
C7 1.99 -2.24 0.55 -17.76 2.00 7.13
C8 1.50 0.06 1.64 2.18 6.48 -3.60
F9 0.76 1.39 1.72 0.84 -1.81 0.09
H10 -1.99 2.60 -0.78 5.65 5.62 4.17
H11 -3.39 1.75 -0.84 -5.63 -1.93 2.43
H12 -2.58 2.14 -2.66 -0.61 0.75 4.65
H13 -0.70 1.37 0.16 -0.26 -3.45 -2.23
H14 -0.37 -1.33 -1.10 2.28 0.50 2.78
H15 1.52 -2.89 -0.03 -1.84 -2.80 -2.83
H16 1.66 -2.35 1.67 1.03 -0.61 -2.08
H17 2.79 -2.02 0.47 17.38 4.08 -1.91
H18 1.64 -0.18 2.61 -0.82 -2.15 3.17
H19 2.55 0.41 1.39 -0.77 0.00 0.30